**Isomers, computed (gas phase, 298.15 K)**

C15H20N6O (±4 kJ/mol):

isomer	enthalpy above the lowest of these (kJ/mol)
Cc1ncc2nnnc(C(=O)CN(C3CC3)C(C)(C)C)c2n1	249.2
N#C[C@H]1CC[C@H]2OC[C@@]2(CNc2ncc3c(n2)NCNC3)C1	0.0

C7H11ClOS (±1.9 kJ/mol):

isomer	enthalpy above the lowest of these (kJ/mol)
C=C(C)COC(=S)CCCl	0.0
C=C[C@H]1CCO[C@@H]1SCCl	16.8

C7H10S (±0.8 kJ/mol):

isomer	enthalpy above the lowest of these (kJ/mol)
CC#C[C@H]1CC[C@@H]1S	0.0
CC#C[C@H]1CC[C@H]1S	1.4

C13H19FN2O (±1.1 kJ/mol):

isomer	enthalpy above the lowest of these (kJ/mol)
FCN[C@H]1N[C@H](CCc2ccccc2)CCO1	18.0
FCN[C@H]1N[C@@H](CCc2ccccc2)CCO1	0.0